# Enthalpies of homolysis of C=COC(C=COC(F)(F)F)c1ccccc1 (computed, isolated molecules, 298.15 K, ±3 kJ/mol)

bond	radicals formed	enthalpy of homolysis (kJ/mol)
C-F	C=COC(C=CO[C](F)F)c1ccccc1 + fluorine atom ([F])	535
C-H	C=COC(C=COC(F)(F)F)c1[c]cccc1 + hydrogen atom ([H])	473
C-H	C=COC(C=COC(F)(F)F)c1cc[c]cc1 + hydrogen atom ([H])	473
C-H	C=COC([C]=COC(F)(F)F)c1ccccc1 + hydrogen atom ([H])	473
C-H	C=COC(C=[C]OC(F)(F)F)c1ccccc1 + hydrogen atom ([H])	472
C-H	C=COC(C=COC(F)(F)F)c1c[c]ccc1 + hydrogen atom ([H])	472
C-H	[CH]=COC(C=COC(F)(F)F)c1ccccc1 + hydrogen atom ([H])	471
C-O	[CH]=CC(OC=C)c1ccccc1 + [O]C(F)(F)F	462
C-H	C=[C]OC(C=COC(F)(F)F)c1ccccc1 + hydrogen atom ([H])	461
C-O	vinyl radical ([CH]=C) + [O]C(C=COC(F)(F)F)c1ccccc1	427
C-C	C=CO[CH]c1ccccc1 + [CH]=COC(F)(F)F	378
C-C	C=CO[CH]C=COC(F)(F)F + phenyl radical ([c]1ccccc1)	362
C-H	C=CO[C](C=COC(F)(F)F)c1ccccc1 + hydrogen atom ([H])	338
C-O	C=COC(C=C[O])c1ccccc1 + F[C](F)F	327
C-O	C=C[O] + FC(F)(F)OC=C[CH]c1ccccc1	197